Computed conformers of Cc1ccc([C@@H]2CC[C@H](Cl)C2)cc1 (isolated molecules, atoms numbered as in the SMILES, hydrogens last, ±0.4 kJ/mol)

{"conformer": "1", "shape": "C4-C5-C6-C7 64°", "delta_e_kj_per_mol": 0.0}
{"conformer": "2", "shape": "C4-C5-C6-C7 53°", "delta_e_kj_per_mol": 4.0}
{"conformer": "3", "shape": "C4-C5-C6-C7 132°", "delta_e_kj_per_mol": 6.9}
{"conformer": "4", "shape": "C4-C5-C6-C7 -11°", "delta_e_kj_per_mol": 7.3}